Conformers of c1ccc2ncc(CCC[C@H]3CC[C@H]4CCCC[C@H]34)cc2c1, calculated (isolated molecules, atoms numbered as in the SMILES, hydrogens last, ±0.004 eV):

conformer: shape | energy above the lowest (eV)
1: C6-C7-C8-C9 -104°; C7-C8-C9-C10 62°; C8-C9-C10-C11 180°; C9-C10-C11-C12 63°; C13 on C14 equatorial; C11 on C19 equatorial | 0.000
2: C6-C7-C8-C9 -92°; C7-C8-C9-C10 178°; C8-C9-C10-C11 177°; C9-C10-C11-C12 64°; C13 on C14 equatorial; C11 on C19 equatorial | 0.006
3: C6-C7-C8-C9 -89°; C7-C8-C9-C10 177°; C8-C9-C10-C11 61°; C9-C10-C11-C12 59°; C13 on C14 equatorial; C11 on C19 equatorial | 0.018
4: C6-C7-C8-C9 82°; C7-C8-C9-C10 -179°; C8-C9-C10-C11 67°; C9-C10-C11-C12 62°; C13 on C14 equatorial; C11 on C19 equatorial | 0.019
5: C6-C7-C8-C9 -74°; C7-C8-C9-C10 -60°; C8-C9-C10-C11 -61°; C9-C10-C11-C12 -178°; C13 on C14 equatorial; C11 on C19 equatorial | 0.035